Acidities, calculated (gas phase, 298.15 K, ±0.02 eV):

C=CC1CC(=O)N(C)C1:

ion formed: atom | deprotonation enthalpy (eV)
C=CC1[CH-]C(=O)N(C)C1: C | 16.112

C=CC1CC(=O)N(N)C1:

C=CC1[CH-]C(=O)N(N)C1: C | 15.933
C=CC1CC(=O)N([NH-])C1: N | 16.184

C=CC1CC(=O)N(O)C1:

C=CC1CC(=O)N([O-])C1: O | 15.405
C=CC1[CH-]C(=O)N(O)C1: C | 15.609

C=CN1CC(C)CC1=O:

C=CN1CC(C)[CH-]C1=O: C | 15.903

C=CN1CC(F)CC1=O:

C=CN1CC(F)[CH-]C1=O: C | 15.358

C=CN1CC(O)CC1=O:

C=CN1CC(O)[CH-]C1=O: C | 15.450
C=CN1CC([O-])CC1=O: O | 15.581